Computed conformers (isolated molecules, atoms numbered as in the SMILES, hydrogens last, machine-learned potential, ±0.1 kcal/mol)

**CC(=O)OC(=O)c1nnsc1C#CC(=O)N[C@H]1CS[C@@H](F)C1**

conformer	shape	relative energy (kcal/mol)
1	C1-C2-O4-C5 -164°; C2-O4-C5-O6 -126°; O4-C5-C7-N8 9°; C13-C14-N16-C17 -178°; C14-N16-C17-C18 77°	0.00
2	C1-C2-O4-C5 -164°; C2-O4-C5-O6 38°; O4-C5-C7-N8 -170°; C13-C14-N16-C17 -177°; C14-N16-C17-C18 83°	1.06
3	C1-C2-O4-C5 155°; C2-O4-C5-O6 -32°; O4-C5-C7-N8 -6°; C13-C14-N16-C17 -178°; C14-N16-C17-C18 77°	1.16
4	C1-C2-O4-C5 -158°; C2-O4-C5-O6 28°; O4-C5-C7-N8 5°; C13-C14-N16-C17 6°; C14-N16-C17-C18 90°	1.42

**CC(=O)N/C=C/[C@H](C=O)C(F)F**

conformer	shape	relative energy (kcal/mol)
1	C1-C2-N4-C5 179°; C2-N4-C5-C6 -178°; C5-C6-C7-C8 -107°; C6-C7-C8-O9 -128°; C6-C7-C10-F11 -69°	0.00
2	C1-C2-N4-C5 177°; C2-N4-C5-C6 -178°; C5-C6-C7-C8 -136°; C6-C7-C8-O9 -17°; C6-C7-C10-F11 -67°	0.80
3	C1-C2-N4-C5 -180°; C2-N4-C5-C6 176°; C5-C6-C7-C8 30°; C6-C7-C8-O9 -136°; C6-C7-C10-F11 54°	1.31
4	C1-C2-N4-C5 -176°; C2-N4-C5-C6 -179°; C5-C6-C7-C8 120°; C6-C7-C8-O9 21°; C6-C7-C10-F11 72°	1.98
5	C1-C2-N4-C5 -176°; C2-N4-C5-C6 0°; C5-C6-C7-C8 -107°; C6-C7-C8-O9 110°; C6-C7-C10-F11 178°	2.10

**CC(=O)OCBCN**

conformer	shape	relative energy (kcal/mol)
1	C1-C2-O4-C5 -179°; C2-O4-C5-B6 -175°; O4-C5-B6-C7 -176°; C5-B6-C7-N8 0°; B6-C7-N8-H17 -61°	0.00
2	C1-C2-O4-C5 -178°; C2-O4-C5-B6 -170°; O4-C5-B6-C7 -163°; C5-B6-C7-N8 -157°; B6-C7-N8-H17 -44°	1.18

**CN(C)[C@H]1CCCC[C@H]1S**

conformer	shape	relative energy (kcal/mol)
1	C1-N2-C4-C5 177°; C8-C9-S10-H27 154°; N2 on C4 equatorial; S10 on C9 axial	0.00
2	C1-N2-C4-C5 179°; C8-C9-S10-H27 -41°; N2 on C4 equatorial; S10 on C9 axial	1.17
3	C1-N2-C4-C5 -52°; C8-C9-S10-H27 -48°; N2 on C4 equatorial; S10 on C9 axial	3.14
4	C1-N2-C4-C5 85°; C8-C9-S10-H27 -52°; N2 on C4 equatorial; S10 on C9 axial	3.95
5	C1-N2-C4-C5 83°; C8-C9-S10-H27 95°; N2 on C4 axial; S10 on C9 equatorial	4.27

**CC(=O)C(=C=O)Cc1ccco1**

conformer	shape	relative energy (kcal/mol)
1	C1-C2-C4-C5 -1°; C2-C4-C7-C8 -81°; C4-C7-C8-C9 97°	0.00
2	C1-C2-C4-C5 3°; C2-C4-C7-C8 -84°; C4-C7-C8-C9 98°	0.05
3	C1-C2-C4-C5 0°; C2-C4-C7-C8 179°; C4-C7-C8-C9 115°	0.13
4	C1-C2-C4-C5 1°; C2-C4-C7-C8 177°; C4-C7-C8-C9 -117°	0.14

**COCc1cc(-c2cccs2)no1**

conformer	shape	relative energy (kcal/mol)
1	C1-O2-C3-C4 -180°; O2-C3-C4-C5 0°; C5-C6-C7-C8 0°	0.00
2	C1-O2-C3-C4 -71°; O2-C3-C4-C5 -42°; C5-C6-C7-C8 -1°	0.16
3	C1-O2-C3-C4 179°; O2-C3-C4-C5 -1°; C5-C6-C7-C8 -180°	0.51
4	C1-O2-C3-C4 -67°; O2-C3-C4-C5 -78°; C5-C6-C7-C8 -179°	0.60